Electron affinities of radicals (computed, gas phase, 298.15 K, ±0.4 kcal/mol):

radical: anion; electron affinity (kcal/mol)
- CCCC([O])CCC: CCCC([O-])CCC; 47.4
- O=C1[CH]CCC1: O=C1[CH-]CCC1; 37.4
- [S]c1ccc(Cl)cn1: [S-]c1ccc(Cl)cn1; 64.9
- [NH]CC=NCS: [NH-]CC=NCS; 29.4
- NCC=NC[S]: NCC=NC[S-]; 52.0